Geometry (computed, isolated molecules, Å, at the energy minimum)

**C#CCNS(=O)(=O)c1cccc(C(C)C)c1, C12H15NO2S**

Rotational constants (GHz): 0.690, 0.363, 0.338

31
C#CCNS(=O)(=O)c1cccc(C(C)C)c1
H 0.1649 1.0191 -2.6873
H -0.0836 2.2410 -1.4427
H 1.8955 -3.2318 0.2094
H -1.7706 -1.7096 -2.5588
H 0.1417 -2.8187 1.9261
C -2.1820 -1.2946 -1.6723
N -2.7565 -0.9653 1.7818
C 0.6624 1.7867 -2.0956
C 1.8134 1.1997 -1.2808
C 1.8749 -1.2091 -0.5134
H 3.3499 1.8804 0.0971
H 2.5421 0.7781 -1.9775
H -0.0792 1.2712 0.7089
C -3.2070 -0.2777 0.5753
C -2.6406 -0.8165 -0.6660
S -1.3783 -0.4738 2.5236
H -2.9535 0.7751 0.6894
H -2.8199 -1.9735 1.7503
H -4.2931 -0.3436 0.5361
H 2.8770 3.0782 -1.1152
C 0.4735 -2.0303 1.2661
C 0.3576 0.2918 0.5708
C -0.0688 -0.7525 1.3787
O -1.2103 -1.3692 3.6195
C 1.4531 -2.2510 0.3107
C 1.3412 0.0717 -0.3947
C 2.5086 2.2865 -0.4628
H 1.8153 2.7346 0.2500
O -1.5009 0.9366 2.6971
H 1.0308 2.5601 -2.7693
H 2.6422 -1.3935 -1.2545

**C#CCNS(=O)(=O)c1cccc(C(F)(F)F)c1, C10H8F3NO2S**

Rotational constants (GHz): 0.706, 0.292, 0.269

25
C#CCNS(=O)(=O)c1cccc(C(F)(F)F)c1
H 0.9673 -3.3386 0.8497
H 1.9071 1.6173 1.9767
C -1.8064 -1.2643 -2.2329
H 0.9535 -1.3629 2.3600
C 1.5473 1.8092 -0.7318
C 1.1047 2.6925 0.3527
C -0.3225 -2.4262 -0.5992
S -0.2708 1.2028 2.1123
C 0.4065 -1.3520 1.4281
F -2.7669 -0.3401 -2.2437
H -0.3290 -3.2829 -1.2577
N 1.0510 2.0534 1.6642
H -1.6594 0.6891 -0.3367
F -0.9810 -0.9886 -3.2548
C -1.0628 -1.2952 -0.9296
C -1.0764 -0.1868 -0.0946
H 0.1106 3.0842 0.1446
F -2.3757 -2.4433 -2.5057
O -1.3985 2.0079 1.7800
O 0.0000 0.7588 3.4380
H 2.2288 0.4272 -2.3946
C 1.9183 1.0746 -1.6116
C 0.4064 -2.4550 0.5833
H 1.7778 3.5449 0.4268
C -0.3301 -0.2262 1.0765

**C#CCNS(=O)(=O)c1cccc(OC(C)=O)c1, C11H11NO4S**

Rotational constants (GHz): 0.762, 0.295, 0.261

28
C#CCNS(=O)(=O)c1cccc(OC(C)=O)c1
C -1.5516 -0.1205 -1.9093
H 2.5385 -2.5736 2.7096
H 0.4131 4.2764 0.0088
S 0.3943 1.7135 -2.4503
C -1.2914 -1.9081 -0.3121
N -0.0654 2.9918 -1.5377
O -0.3021 1.8622 -3.6840
O 1.8168 1.6583 -2.3689
C 0.0165 -1.5035 -0.0946
H -0.8446 0.9953 2.4273
H -2.1416 0.4193 -2.6354
C 0.5645 -0.4240 -0.7627
C -0.4685 1.6773 1.7023
C 0.5423 3.2220 -0.2284
H -1.6864 -2.7549 0.2295
O -0.3466 -1.4553 2.5435
H 1.5867 -0.1246 -0.5868
H -3.0899 -1.5278 -1.4112
C 1.5276 -2.9263 2.9013
C 0.5557 -2.1135 2.1056
H 1.6100 3.0424 -0.3371
C -0.2385 0.2659 -1.6631
C -2.0730 -1.2133 -1.2275
H 1.4762 -3.9668 2.5879
H 1.2920 -2.8382 3.9552
O 0.8361 -2.2159 0.7758
C -0.0080 2.3936 0.8494
H -1.0626 3.1483 -1.5871

**C#CCNS(=O)(=O)c1cccc(S)c1, C9H9NO2S2**

Rotational constants (GHz): 0.829, 0.406, 0.370

23
C#CCNS(=O)(=O)c1cccc(S)c1
C 1.5041 -1.8325 -1.3014
C -0.3296 0.7825 0.5971
C -1.3579 -0.0763 0.2329
C 1.3300 -0.7416 -1.7819
C -0.8289 -1.4455 2.1444
H 1.8582 0.7579 -3.1525
H -1.0243 -2.3182 2.7527
H -3.3257 -1.7333 -0.4648
H 0.7741 -0.7601 3.3860
C 0.4474 0.5590 1.7290
S 0.0517 2.1501 -0.4508
H 0.1485 0.7042 -2.7713
H 1.2225 1.2604 2.0015
O -1.0518 2.3263 -1.3365
O 0.5576 3.2016 0.3660
C -1.6100 -1.2021 1.0141
H 2.1772 1.6559 -0.8501
H -1.9478 0.1455 -0.6451
N 1.3169 1.6825 -1.3797
C 0.1877 -0.5663 2.4994
H 1.6425 -2.7965 -0.8779
S -2.8871 -2.3535 0.6344
C 1.1448 0.6002 -2.3453

**C#Cc1cccc(S(=O)(=O)NCC#N)c1, C10H8N2O2S**

Rotational constants (GHz): 0.830, 0.416, 0.375

23
C#Cc1cccc(S(=O)(=O)NCC#N)c1
H 0.3752 3.3650 1.0316
C 1.4152 1.4912 1.1574
C -2.1056 2.5410 0.5254
C 0.0722 -0.4565 0.7916
O 1.1530 -2.7820 1.0435
C 1.0856 -2.1147 -1.8381
N -0.0850 -2.4520 -1.0503
C -1.0631 0.3269 0.6182
C -0.9524 1.7145 0.7047
H 2.3714 1.9463 1.3693
C 1.1459 -0.6971 -2.2404
H -2.0230 -0.1328 0.4304
S -0.0606 -2.1992 0.5763
H 2.1696 -0.5326 1.2164
H 1.0968 -2.7278 -2.7370
N 1.1565 0.4111 -2.5693
C 0.2968 2.2896 0.9705
O -1.3438 -2.6166 1.0271
H -3.9312 3.8568 0.2425
H 1.9685 -2.3665 -1.2539
C 1.3123 0.1073 1.0676
H -0.9777 -2.2128 -1.4588
C -3.0768 3.2408 0.3753

**C#Cc1cccc(S(=O)(=O)NCC(=O)O)c1, C10H9NO4S**

Rotational constants (GHz): 0.674, 0.398, 0.330

25
C#Cc1cccc(S(=O)(=O)NCC(=O)O)c1
C 4.1231 1.7130 -1.2356
H -0.8580 2.4108 0.8613
C 0.2042 -1.0101 -0.2418
H -1.0358 0.2332 -3.1268
H -1.6410 -1.3270 -1.2859
C 1.7865 0.4906 -1.2514
O 0.9197 -2.5117 1.7411
H 1.1536 1.3853 -3.0950
C -0.3468 0.0628 -2.3127
O -1.3138 -2.8770 0.6757
O -2.8646 1.4165 0.3781
H -2.8099 -0.9933 1.3258
H -2.6929 -0.0738 2.8159
N -0.9384 -1.0075 2.2236
C -2.1707 -0.3209 1.8907
H 2.1312 -0.5664 0.5948
C -2.0251 0.9712 1.1110
H 5.0661 2.2010 -1.2292
S -0.2665 -2.0218 1.1252
C 3.0545 1.1527 -1.2432
O -0.8636 1.5969 1.3811
C 0.8801 0.7100 -2.2972
C 1.4419 -0.3784 -0.2156
C -0.6944 -0.8067 -1.2835
H -0.2394 -0.4493 2.6937